Bond strengths, computed (isolated molecules, 298.15 K, ±0.5 kcal/mol)

NCc1cccc(C=CCO)c1:

| bond | radicals formed | bond dissociation enthalpy (kcal/mol) |
| --- | --- | --- |
| C-N | [NH2] + [CH2]c1cccc(C=CCO)c1 | 73.4 |
| C-C | [CH2]N + OCC=Cc1c[c]ccc1 | 95.3 |
| C-C | NCc1c[c]ccc1 + [CH]=CCO | 116.8 |
| C-C | [CH]=Cc1cccc(CN)c1 + [CH2]O | 98.8 |
| C-O | [CH2]C=Cc1cccc(CN)c1 + [OH] | 74.9 |
| N-H | [NH]Cc1cccc(C=CCO)c1 + [H] | 100.7 |
| C-H | N[CH]c1cccc(C=CCO)c1 + [H] | 80.1 |
| C-H | NCc1[c]ccc(C=CCO)c1 + [H] | 112.9 |
| C-H | NCc1c[c]cc(C=CCO)c1 + [H] | 112.5 |
| C-H | NCc1cc[c]c(C=CCO)c1 + [H] | 112.3 |
| C-H | NCc1cccc([C]=CCO)c1 + [H] | 104.3 |
| C-H | NCc1cccc(C=[C]CO)c1 + [H] | 109.4 |
| C-H | NCc1cccc(C=C[CH]O)c1 + [H] | 75.9 |
| O-H | NCc1cccc(C=CC[O])c1 + [H] | 105.7 |
| C-H | NCc1[c]c(C=CCO)ccc1 + [H] | 112.1 |

CSc1cccc(CCN)c1:

| bond | radicals formed | bond dissociation enthalpy (kcal/mol) |
| --- | --- | --- |
| C-S | [CH3] + NCCc1cccc([S])c1 | 67.4 |
| C-S | C[S] + NCCc1c[c]ccc1 | 86.4 |
| C-C | CSc1c[c]ccc1 + [CH2]CN | 103.9 |
| C-C | [CH2]c1cccc(SC)c1 + [CH2]N | 71.2 |
| C-N | [CH2]Cc1cccc(SC)c1 + [NH2] | 86.9 |
| C-H | [CH2]Sc1cccc(CCN)c1 + [H] | 94.1 |
| C-H | CSc1[c]ccc(CCN)c1 + [H] | 112.6 |
| C-H | CSc1c[c]cc(CCN)c1 + [H] | 112.4 |
| C-H | CSc1cc[c]c(CCN)c1 + [H] | 113.2 |
| C-H | CSc1cccc([CH]CN)c1 + [H] | 89.7 |
| C-H | CSc1cccc(C[CH]N)c1 + [H] | 92.0 |
| N-H | CSc1cccc(CC[NH])c1 + [H] | 100.3 |
| C-H | CSc1[c]c(CCN)ccc1 + [H] | 112.3 |

NCC=C=COc1ccccc1:

| bond | radicals formed | bond dissociation enthalpy (kcal/mol) |
| --- | --- | --- |
| C-N | [NH2] + [CH2]C=C=COc1ccccc1 | 73.3 |
| C-C | [CH2]N + [CH]=C=COc1ccccc1 | 70.8 |
| C-O | [CH]=C=CCN + [O]c1ccccc1 | 54.5 |
| C-O | NCC=C=C[O] + [c]1ccccc1 | 78.4 |
| N-H | [NH]CC=C=COc1ccccc1 + [H] | 101.2 |
| C-H | N[CH]C=C=COc1ccccc1 + [H] | 77.5 |
| C-H | NC[C]=C=COc1ccccc1 + [H] | 86.7 |
| C-H | NCC=C=[C]Oc1ccccc1 + [H] | 96.3 |
| C-H | NCC=C=COc1[c]cccc1 + [H] | 113.2 |
| C-H | NCC=C=COc1c[c]ccc1 + [H] | 112.7 |
| C-H | NCC=C=COc1cc[c]cc1 + [H] | 113.4 |

CC(=O)Nc1cncc(O)c1:

| bond | radicals formed | bond dissociation enthalpy (kcal/mol) |
| --- | --- | --- |
| C-C | [CH3] + O=[C]Nc1cncc(O)c1 | 88.8 |
| C-N | C[C]=O + [NH]c1cncc(O)c1 | 83.7 |
| C-N | CC([NH])=O + Oc1c[c]cnc1 | 110.2 |
| C-O | CC(=O)Nc1c[c]cnc1 + [OH] | 111.5 |
| C-H | [CH2]C(=O)Nc1cncc(O)c1 + [H] | 97.9 |
| N-H | CC(=O)[N]c1cncc(O)c1 + [H] | 97.1 |
| C-H | CC(=O)Nc1[c]ncc(O)c1 + [H] | 106.9 |
| C-H | CC(=O)Nc1cn[c]c(O)c1 + [H] | 107.8 |
| O-H | CC(=O)Nc1cncc([O])c1 + [H] | 89.1 |
| C-H | CC(=O)Nc1[c]c(O)cnc1 + [H] | 113.3 |

CS(=O)(=O)CC=NCN:

| bond | radicals formed | bond dissociation enthalpy (kcal/mol) |
| --- | --- | --- |
| C-S | [CH3] + NCN=CC[S](=O)=O | 73.2 |
| C-S | C[S](=O)=O + [CH2]C=NCN | 60.8 |
| C-C | [CH2]S(C)(=O)=O + [CH]=NCN | 92.7 |
| C-N | CS(=O)(=O)CC=[N] + [CH2]N | 72.4 |
| C-N | [CH2]N=CCS(C)(=O)=O + [NH2] | 75.8 |
| C-H | [CH2]S(=O)(=O)CC=NCN + [H] | 104.5 |
| C-H | CS(=O)(=O)[CH]C=NCN + [H] | 93.5 |
| C-H | CS(=O)(=O)C[C]=NCN + [H] | 98.3 |
| C-H | CS(=O)(=O)CC=N[CH]N + [H] | 75.5 |
| N-H | CS(=O)(=O)CC=NC[NH] + [H] | 102.1 |

CC(=O)NCC(=O)N(C)CC#N:

| bond | radicals formed | bond dissociation enthalpy (kcal/mol) |
| --- | --- | --- |
| C-C | [CH3] + CN(CC#N)C(=O)CN[C]=O | 89.6 |
| C-N | C[C]=O + CN(CC#N)C(=O)C[NH] | 97.8 |
| C-N | CC([NH])=O + [CH2]C(=O)N(C)CC#N | 94.0 |
| C-C | [CH2]NC(C)=O + CN([C]=O)CC#N | 81.9 |
| C-N | CC(=O)NC[C]=O + C[N]CC#N | 93.8 |
| C-N | CC(=O)NCC(=O)[N]CC#N + [CH3] | 92.7 |
| C-N | C[N]C(=O)CNC(C)=O + [CH2]C#N | 80.6 |
| C-C | [CH2]N(C)C(=O)CNC(C)=O + [C]#N | 109.2 |
| C-H | [CH2]C(=O)NCC(=O)N(C)CC#N + [H] | 98.5 |
| N-H | CC(=O)[N]CC(=O)N(C)CC#N + [H] | 110.4 |
| C-H | CC(=O)N[CH]C(=O)N(C)CC#N + [H] | 84.3 |
| C-H | [CH2]N(CC#N)C(=O)CNC(C)=O + [H] | 94.5 |
| C-H | CC(=O)NCC(=O)N(C)[CH]C#N + [H] | 86.1 |

C=CC=C(C(=O)CC#N)c1ccc(OC)cc1:

| bond | radicals formed | bond dissociation enthalpy (kcal/mol) |
| --- | --- | --- |
| C-C | [CH]=C + [CH]=C(C(=O)CC#N)c1ccc(OC)cc1 | 117.2 |
| C-C | C=CC=[C]c1ccc(OC)cc1 + N#CC[C]=O | 91.2 |
| C-C | C=CC=C([C]=O)c1ccc(OC)cc1 + [CH2]C#N | 73.5 |
| C-C | [CH2]C(=O)C(=CC=C)c1ccc(OC)cc1 + [C]#N | 112.4 |
| C-C | C=CC=[C]C(=O)CC#N + COc1cc[c]cc1 | 115.7 |
| C-O | C=CC=C(C(=O)CC#N)c1cc[c]cc1 + C[O] | 102.5 |
| C-O | C=CC=C(C(=O)CC#N)c1ccc([O])cc1 + [CH3] | 65.5 |
| C-H | [CH]=CC=C(C(=O)CC#N)c1ccc(OC)cc1 + [H] | 112.0 |
| C-H | C=[C]C=C(C(=O)CC#N)c1ccc(OC)cc1 + [H] | 95.3 |
| C-H | C=C[C]=C(C(=O)CC#N)c1ccc(OC)cc1 + [H] | 104.2 |
| C-H | C=CC=C(C(=O)[CH]C#N)c1ccc(OC)cc1 + [H] | 89.5 |
| C-H | C=CC=C(C(=O)CC#N)c1[c]cc(OC)cc1 + [H] | 112.3 |
| C-H | C=CC=C(C(=O)CC#N)c1c[c]c(OC)cc1 + [H] | 112.5 |
| C-H | [CH2]Oc1ccc(C(=CC=C)C(=O)CC#N)cc1 + [H] | 97.8 |

COC1CC(SC)CO1:

| bond | radicals formed | bond dissociation enthalpy (kcal/mol) |
| --- | --- | --- |
| C-O | [CH3] + CSC1COC([O])C1 | 84.6 |
| C-O | C[O] + CSC1C[CH]OC1 | 90.0 |
| C-S | COC1C[CH]CO1 + C[S] | 70.8 |
| C-S | COC1CC([S])CO1 + [CH3] | 74.0 |
| C-H | [CH2]OC1CC(SC)CO1 + [H] | 97.1 |
| C-H | CO[C]1CC(SC)CO1 + [H] | 96.6 |
| C-H | COC1[CH]C(SC)CO1 + [H] | 98.8 |
| C-H | COC1C[C](SC)CO1 + [H] | 92.0 |
| C-H | [CH2]SC1COC(OC)C1 + [H] | 93.4 |
| C-H | COC1CC(SC)[CH]O1 + [H] | 94.1 |